Bonds broken and formed, calculated (isolated molecules, 298.15 K, bond dissociation enthalpies in kJ/mol, ±2 kJ/mol)

COC(=O)CC(=O)CC(C)(C)C + O -> COC(=O)C(O)C(=O)CC(C)(C)C + [H][H]: ΔH 81 kJ/mol
  broken: C-H in COC(=O)CC(=O)CC(C)(C)C 386, O-H in O 496
  formed: C-O in COC(=O)C(O)C(=O)CC(C)(C)C 366, H-H in [H][H] 435

CSCC=CCl + CCl -> C + CSC(Cl)C=CCl: ΔH -12 kJ/mol
  broken: H-C in CSCC=CCl 340, C-Cl in CCl 350
  formed: H-C in C 438, C-Cl in CSC(Cl)C=CCl 264